Calculated electron affinities of radicals (gas phase, 298.15 K, from a machine-learned potential, ±0.5 kcal/mol)

radical: anion; electron affinity (kcal/mol)
C=C([S])C1CC1: C=C([S-])C1CC1; 49.9
[C]#CC=CCOCC=C: [C-]#CC=CCOCC=C; 76.8
[NH]c1ncn(C=NO)n1: [NH-]c1ncn(C=NO)n1; 55.6
Nc1ncn(C=N[O])n1: Nc1ncn(C=N[O-])n1; 55.0
[CH2]S(=O)C1OCOO1: [CH2-]S(=O)C1OCOO1; 47.7
C[C](C=O)c1ccco1: C[C-](C=O)c1ccco1; 42.1
[CH2]C(=O)c1ccno1: [CH2-]C(=O)c1ccno1; 55.5